Calculated geometry (gas phase, Å, at the energy minimum):

FC(F)[C@@H]1[C@@H]2C=CC=C[C@@H]21, C8H8F2:

18
FC(F)[C@@H]1[C@@H]2C=CC=C[C@@H]21 C8H8F2
C -0.1261 0.3321 1.6291
F 1.8682 0.0201 -2.1890
H 0.1974 -1.8161 1.5696
H 1.4585 -1.9343 -0.4914
C -1.4753 1.1697 -0.2216
C 0.1103 -0.9448 0.9367
H -1.9991 -0.1431 -1.7864
C 0.9144 -1.0143 -0.3333
H -2.0900 1.9741 -0.5999
C -0.8219 1.3361 1.0642
F 2.8606 0.2621 -0.2581
C 1.6379 0.1735 -0.8544
H -0.9461 -2.1073 -0.6803
H -0.9693 2.2596 1.6058
C -0.5834 -1.1213 -0.4283
H 0.2496 0.4309 2.6381
C -1.4082 0.0054 -0.8932
H 1.1223 1.1178 -0.7077

Rotational constants (GHz): 2.144, 1.122, 1.022

N#Cc1ccc([C@@H]2[C@@H]3C=CC=C[C@@H]32)cc1, C14H11N:

26
N#Cc1ccc([C@@H]2[C@@H]3C=CC=C[C@@H]32)cc1 C14H11N
C -2.2356 -1.3852 -0.1233
H -0.8205 2.9895 0.9148
N -3.5076 -3.5820 2.2926
C -1.7947 -2.2072 0.9151
H 3.0625 0.8555 -1.2598
H -3.2905 -1.3270 -0.3479
H 1.1680 1.8156 -2.6511
C 1.0370 0.0122 -1.3999
C -0.0580 2.4051 0.4195
C 0.4756 -1.5484 0.4753
H -0.1014 -2.9280 2.0198
C 0.0495 -0.7248 -0.5664
H 1.0355 2.0519 2.2769
H 1.3870 -0.5443 -2.2600
C 1.0237 1.8584 1.2135
C -0.0563 2.3072 -0.9236
C -1.3136 -0.6496 -0.8523
C 0.9316 1.4972 -1.6457
H 2.9368 0.9712 1.2229
C 2.0876 0.9115 -0.7967
H 1.5297 -1.6032 0.7096
C -0.4339 -2.2900 1.2142
C 2.0669 1.2332 0.6351
H -1.6520 -0.0044 -1.6511
H -0.7847 2.8530 -1.5087
C -2.7423 -2.9675 1.6773

Rotational constants (GHz): 1.441, 0.371, 0.367

Nc1ccc([C@@H]2[C@@H]3C=CC=C[C@@H]32)cc1, C13H13N:

27
Nc1ccc([C@@H]2[C@@H]3C=CC=C[C@@H]32)cc1 C13H13N
C -2.4073 -0.6551 -0.7499
C 2.4277 0.3083 0.5955
C 2.4820 -1.0148 1.0358
C -1.7609 1.8008 -0.4187
C -2.4949 0.5375 0.0992
H -0.8353 -1.5000 1.5439
C 1.2099 0.9673 0.5001
H -3.4327 0.6876 0.6156
C 0.0794 -0.9848 1.2815
H 1.3166 -2.6798 1.7287
H -2.2307 2.7568 -0.2341
H -1.5208 1.5904 1.7306
C 0.0159 0.3364 0.8435
H -0.3672 0.4069 -3.2416
C 1.2912 -1.6547 1.3810
N 3.7116 -1.6649 1.1890
H -0.6699 2.5585 -2.1611
C -0.9166 0.4703 -2.3128
C -1.0601 1.6608 -1.6996
H 3.6530 -2.6679 1.1319
H 4.4374 -1.3121 0.5876
C -1.6035 -0.7099 -1.8291
H 3.3437 0.8207 0.3298
H 1.1852 1.9903 0.1480
H -3.0318 -1.5016 -0.4957
C -1.2759 1.0724 0.8117
H -1.5458 -1.6193 -2.4108

Rotational constants (GHz): 1.480, 0.475, 0.464

O=C(O)[C@H]1[C@@H]2C=CC=C[C@@H]21, C8H8O2:

18
O=C(O)[C@H]1[C@@H]2C=CC=C[C@@H]21 C8H8O2
H -2.5392 0.7922 0.8758
C 1.2216 -1.3921 1.4578
O 1.2610 -2.7374 1.3695
H -2.8178 1.0344 -1.5296
H 1.7602 0.8979 0.3334
C -1.6861 0.7152 0.2160
O 1.8223 -0.7782 2.3057
H -0.2185 0.7486 1.8474
C -0.6835 0.9598 -1.9933
C 0.8356 0.5537 -0.1077
H -0.8465 1.1830 -3.0380
C -0.3721 0.4622 0.8168
C -1.8338 0.8729 -1.1131
C 0.5717 0.8863 -1.5115
C 0.3762 -0.7933 0.4150
H 1.4185 1.0915 -2.1519
H 1.8351 -3.0325 2.0874
H -0.1046 -1.4641 -0.2797

Rotational constants (GHz): 3.192, 0.861, 0.819

O=C[C@@H]1[C@H]2C=CC=C[C@@H]12, C8H8O:

17
O=C[C@@H]1[C@H]2C=CC=C[C@@H]12 C8H8O
H -0.2122 0.4550 -1.9804
C 1.1388 0.6644 1.6448
H -2.2790 -2.3314 -1.0205
H 1.5764 0.8725 2.6107
H 3.0771 0.2239 0.7379
H -1.7152 1.1051 -0.1046
C 2.0143 0.2859 0.5524
C 1.5406 0.1276 -0.6988
C -0.8024 -0.8646 -0.3432
H -0.7934 1.2832 2.2322
H -0.3329 -1.6040 0.2893
O -2.5771 -0.5373 -1.8767
C -0.1772 0.8709 1.4452
H 2.2190 -0.0207 -1.5276
C 0.1045 0.1761 -0.9848
C -1.9695 -1.2794 -1.1347
C -0.8119 0.5725 0.1587

Rotational constants (GHz): 4.155, 1.200, 1.038

C1=CC(C2CCC2)C=C1, C9H12:

21
C1=CC(C2CCC2)C=C1 C9H12
C 1.4837 1.0588 -0.6980
C -2.4092 -1.6372 0.0931
H -1.1721 0.3800 -2.2656
H 0.9715 2.0220 -0.7216
C 1.3596 0.3961 1.3441
H 3.2682 0.2567 0.2823
C -2.3253 -1.1835 -1.2986
H -2.8762 -1.6141 -2.1208
C -1.5894 -0.8842 0.8501
C 2.4882 0.9917 0.4736
H 0.8139 1.1812 1.8698
H 1.6118 -0.3951 2.0467
C -1.4542 -0.1601 -1.3747
H 1.8394 0.8191 -1.6975
H -3.0299 -2.4495 0.4392
C 0.6268 0.0065 0.0409
C -0.8894 0.1271 -0.0125
H 0.9182 -0.9997 -0.2683
H -1.1585 1.1440 0.3016
H -1.4250 -0.9798 1.9126
H 2.9480 1.9200 0.8036

Rotational constants (GHz): 4.370, 1.041, 0.891